Calculated conformers of C=C(C)Cc1cccc(-c2cccs2)c1 (gas phase, atoms numbered as in the SMILES, hydrogens last, from a machine-learned potential, ±0.4 kJ/mol)

conformer,shape,energy above the lowest (kJ/mol)
1,C1-C2-C4-C5 -117°; C2-C4-C5-C6 -116°; C8-C9-C10-C11 153°,0.0
2,C1-C2-C4-C5 117°; C2-C4-C5-C6 124°; C8-C9-C10-C11 154°,0.2
3,C1-C2-C4-C5 117°; C2-C4-C5-C6 -65°; C8-C9-C10-C11 27°,0.2
4,C1-C2-C4-C5 -116°; C2-C4-C5-C6 53°; C8-C9-C10-C11 26°,0.3
5,C1-C2-C4-C5 -117°; C2-C4-C5-C6 66°; C8-C9-C10-C11 -150°,0.4